**Enthalpies of homolysis, calculated (isolated molecules, 298.15 K, ±0.5 kcal/mol)**

NCc1cccc(C2CC2)c1:

bond	radicals formed	enthalpy of homolysis (kcal/mol)
C-H	NCc1[c]ccc(C2CC2)c1 + [H]	112.9
C-C	NCc1c[c]ccc1 + [CH]1CC1	112.5
C-H	NCc1cc[c]c(C2CC2)c1 + [H]	112.4
C-H	NCc1c[c]cc(C2CC2)c1 + [H]	112.4
C-H	NCc1[c]c(C2CC2)ccc1 + [H]	111.9
C-H	NCc1cccc(C2[CH]C2)c1 + [H]	108.1
N-H	[NH]Cc1cccc(C2CC2)c1 + [H]	99.9
C-H	NCc1cccc([C]2CC2)c1 + [H]	97.7
C-C	[CH2]N + [c]1cccc(C2CC2)c1	95.0
C-H	N[CH]c1cccc(C2CC2)c1 + [H]	80.5
C-N	[NH2] + [CH2]c1cccc(C2CC2)c1	73.2

C#CCOCC(C)(C)C:

bond	radicals formed	enthalpy of homolysis (kcal/mol)
C-H	[C]#CCOCC(C)(C)C + [H]	132.9
C-C	[C]#C + [CH2]OCC(C)(C)C	119.3
C-H	C#CCOCC([CH2])(C)C + [H]	102.5
C-H	C#CCO[CH]C(C)(C)C + [H]	96.5
C-C	C#CCOC[C](C)C + [CH3]	88.4
C-O	C#CC[O] + [CH2]C(C)(C)C	88.3
C-C	C#CCO[CH2] + C[C](C)C	85.5
C-H	C#C[CH]OCC(C)(C)C + [H]	83.9
C-O	C#C[CH2] + CC(C)(C)C[O]	71.6

CCC=COC(C)=O:

bond	radicals formed	enthalpy of homolysis (kcal/mol)
C-H	CCC=[C]OC(C)=O + [H]	114.1
C-H	CC[C]=COC(C)=O + [H]	110.9
C-C	[CH2]C + [CH]=COC(C)=O	102.8
C-H	[CH2]CC=COC(C)=O + [H]	101.7
C-O	[CH]=CCC + CC([O])=O	100.6
C-H	[CH2]C(=O)OC=CCC + [H]	98.3
C-C	CCC=CO[C]=O + [CH3]	94.5
C-H	C[CH]C=COC(C)=O + [H]	84.3
C-C	[CH3] + [CH2]C=COC(C)=O	73.9
C-O	CCC=C[O] + C[C]=O	73.3

C#CCC(C=C)SC=CCc1ccccc1:

bond	radicals formed	enthalpy of homolysis (kcal/mol)
C-H	[C]#CCC(C=C)SC=CCc1ccccc1 + [H]	133.3
C-C	[C]#C + [CH2]C(C=C)SC=CCc1ccccc1	124.2
C-H	C#CCC(C=C)SC=CCc1cc[c]cc1 + [H]	112.9
C-H	C#CCC(C=C)SC=CCc1[c]cccc1 + [H]	112.7
C-H	C#CCC(C=C)SC=CCc1c[c]ccc1 + [H]	112.5
C-H	[CH]=CC(CC#C)SC=CCc1ccccc1 + [H]	111.4
C-H	C#CCC([C]=C)SC=CCc1ccccc1 + [H]	109.1
C-H	C#CCC(C=C)SC=[C]Cc1ccccc1 + [H]	108.1
C-H	C#CCC(C=C)S[C]=CCc1ccccc1 + [H]	103.9
C-C	C#CC[CH]SC=CCc1ccccc1 + [CH]=C	95.6
C-C	[CH]=CSC(C=C)CC#C + [CH2]c1ccccc1	90.0
C-H	C#C[CH]C(C=C)SC=CCc1ccccc1 + [H]	89.4
C-S	C#CCC([S])C=C + [CH]=CCc1ccccc1	88.2
C-C	C#CCC(C=C)SC=C[CH2] + [c]1ccccc1	86.7
C-H	C#CC[C](C=C)SC=CCc1ccccc1 + [H]	81.9
C-H	C#CCC(C=C)SC=C[CH]c1ccccc1 + [H]	79.6
C-C	C#C[CH2] + C=C[CH]SC=CCc1ccccc1	60.9
C-S	C#CC[CH]C=C + [S]C=CCc1ccccc1	53.4

NCc1cc(F)n[nH]1:

bond	radicals formed	enthalpy of homolysis (kcal/mol)
C-F	NCc1c[c]n[nH]1 + [F]	129.6
C-H	NCc1[c]c(F)n[nH]1 + [H]	122.0
C-C	[CH2]N + Fc1c[c][nH]n1	104.8
N-H	NCC1=CC(F)=N[N]1 + [H]	104.2
N-H	[NH]Cc1cc(F)n[nH]1 + [H]	100.4
C-H	N[CH]c1cc(F)n[nH]1 + [H]	83.7
C-N	[NH2] + [CH2]c1cc(F)n[nH]1	74.9

NC(Cl)Cl:

bond	radicals formed	enthalpy of homolysis (kcal/mol)
N-H	[NH]C(Cl)Cl + [H]	103.7
C-H	N[C](Cl)Cl + [H]	92.8
C-N	[NH2] + Cl[CH]Cl	86.9
C-Cl	N[CH]Cl + [Cl]	77.0

COC(=O)N1CCC(C(=O)O)CC1=O:

bond	radicals formed	enthalpy of homolysis (kcal/mol)
O-H	COC(=O)N1CCC(C([O])=O)CC1=O + [H]	110.4
C-O	COC(=O)N1CCC([C]=O)CC1=O + [OH]	109.7
C-H	[CH2]OC(=O)N1CCC(C(=O)O)CC1=O + [H]	99.7
C-H	COC(=O)N1C[CH]C(C(=O)O)CC1=O + [H]	99.4
C-N	CO[C]=O + O=C1CC(C(=O)O)CC[N]1	97.5
C-O	C[O] + O=[C]N1CCC(C(=O)O)CC1=O	96.2
C-H	COC(=O)N1[CH]CC(C(=O)O)CC1=O + [H]	94.5
C-H	COC(=O)N1CCC(C(=O)O)[CH]C1=O + [H]	93.6
C-H	COC(=O)N1CC[C](C(=O)O)CC1=O + [H]	91.0
C-C	COC(=O)N1CC[CH]CC1=O + O=[C]O	89.4
C-O	[CH3] + [O]C(=O)N1CCC(C(=O)O)CC1=O	82.7

O=Cc1ccc2c(Br)c[nH]c2c1:

bond	radicals formed	enthalpy of homolysis (kcal/mol)
C-H	O=Cc1ccc2c(Br)[c][nH]c2c1 + [H]	120.8
C-H	O=Cc1[c]c2[nH]cc(Br)c2cc1 + [H]	114.7
C-H	O=Cc1c[c]c2c(Br)c[nH]c2c1 + [H]	114.5
C-H	O=Cc1[c]cc2c(Br)c[nH]c2c1 + [H]	113.9
C-C	[CH]=O + Brc1c[nH]c2c[c]ccc12	100.6
C-H	O=[C]c1ccc2c(Br)c[nH]c2c1 + [H]	91.0
N-H	O=Cc1ccc2c(c1)[N]C=C2Br + [H]	90.6
C-Br	O=Cc1ccc2[c]c[nH]c2c1 + [Br]	87.6